Conformers (computed, isolated molecules, atoms numbered as in the SMILES, hydrogens last, ±0.4 kJ/mol):

FC/N=C\Cc1ccccc1

{"conformer": "1", "shape": "F1-C2-N3-C4 0°; N3-C4-C5-C6 -178°; C4-C5-C6-C7 -94°", "energy_above_the_lowest_kj_per_mol": 0.0}
{"conformer": "2", "shape": "F1-C2-N3-C4 -174°; N3-C4-C5-C6 128°; C4-C5-C6-C7 112°", "energy_above_the_lowest_kj_per_mol": 3.9}
{"conformer": "3", "shape": "F1-C2-N3-C4 -176°; N3-C4-C5-C6 -106°; C4-C5-C6-C7 101°", "energy_above_the_lowest_kj_per_mol": 5.2}
{"conformer": "4", "shape": "F1-C2-N3-C4 175°; N3-C4-C5-C6 90°; C4-C5-C6-C7 -108°", "energy_above_the_lowest_kj_per_mol": 5.6}

N[C@@H](CCO)Cc1ccc(Cl)cc1

{"conformer": "1", "shape": "H14-N1-C2-C3 -70°; N1-C2-C3-C4 -64°; C2-C3-C4-O5 69°; C3-C4-O5-H21 -45°; N1-C2-C6-C7 -61°; hydrogen bond O5-H···N1 1.99 Å", "energy_above_the_lowest_kj_per_mol": 0.0}
{"conformer": "2", "shape": "H14-N1-C2-C3 63°; N1-C2-C3-C4 62°; C2-C3-C4-O5 -64°; C3-C4-O5-H21 44°; N1-C2-C6-C7 177°; hydrogen bond O5-H···N1 1.99 Å", "energy_above_the_lowest_kj_per_mol": 2.0}
{"conformer": "3", "shape": "H14-N1-C2-C3 52°; N1-C2-C3-C4 -77°; C2-C3-C4-O5 66°; C3-C4-O5-H21 -179°; N1-C2-C6-C7 61°; hydrogen bond N1-H···O5 2.15 Å", "energy_above_the_lowest_kj_per_mol": 7.6}
{"conformer": "4", "shape": "H14-N1-C2-C3 -156°; N1-C2-C3-C4 -46°; C2-C3-C4-O5 77°; C3-C4-O5-H21 -38°; N1-C2-C6-C7 179°; hydrogen bond O5-H···N1 2.05 Å", "energy_above_the_lowest_kj_per_mol": 10.6}
{"conformer": "5", "shape": "H14-N1-C2-C3 173°; N1-C2-C3-C4 72°; C2-C3-C4-O5 -57°; C3-C4-O5-H21 -54°; N1-C2-C6-C7 62°; hydrogen bond N1-H···O5 2.28 Å", "energy_above_the_lowest_kj_per_mol": 11.3}

O=C1OC[C@@H](C2CC2)[C@@H]1[N+](=O)[O-]

{"conformer": "1", "shape": "C4-C5-C6-C7 -159°; C5-C9-N10-O11 135°", "energy_above_the_lowest_kj_per_mol": 0.0}
{"conformer": "2", "shape": "C4-C5-C6-C7 -161°; C5-C9-N10-O11 123°", "energy_above_the_lowest_kj_per_mol": 2.7}
{"conformer": "3", "shape": "C4-C5-C6-C7 73°; C5-C9-N10-O11 -50°", "energy_above_the_lowest_kj_per_mol": 5.3}
{"conformer": "4", "shape": "C4-C5-C6-C7 29°; C5-C9-N10-O11 -56°", "energy_above_the_lowest_kj_per_mol": 5.6}
{"conformer": "5", "shape": "C4-C5-C6-C7 47°; C5-C9-N10-O11 -49°", "energy_above_the_lowest_kj_per_mol": 7.2}

O=C1OC[C@@H](C2CC2)[C@H]1[N+](=O)[O-]

{"conformer": "1", "shape": "C4-C5-C6-C7 -158°; C5-C9-N10-O11 68°", "energy_above_the_lowest_kj_per_mol": 0.0}
{"conformer": "2", "shape": "C4-C5-C6-C7 40°; C5-C9-N10-O11 -101°", "energy_above_the_lowest_kj_per_mol": 5.1}
{"conformer": "3", "shape": "C4-C5-C6-C7 -89°; C5-C9-N10-O11 83°", "energy_above_the_lowest_kj_per_mol": 7.4}
{"conformer": "4", "shape": "C4-C5-C6-C7 -45°; C5-C9-N10-O11 84°", "energy_above_the_lowest_kj_per_mol": 14.1}
{"conformer": "5", "shape": "C4-C5-C6-C7 79°; C5-C9-N10-O11 68°", "energy_above_the_lowest_kj_per_mol": 14.2}

NS(=O)(=O)c1nsnc1[C@@H](/N=C\c1ccccc1)c1cnncn1

{"conformer": "1", "shape": "H25-N1-S2-O3 39°; N1-S2-C5-N6 101°; N8-C9-C10-N11 -129°; C9-C10-N11-C12 -141°; N11-C12-C13-C14 144°; hydrogen bond N1-H···N11 2.19 Å", "energy_above_the_lowest_kj_per_mol": 0.0}
{"conformer": "2", "shape": "H25-N1-S2-O3 -172°; N1-S2-C5-N6 -101°; N8-C9-C10-N11 -46°; C9-C10-N11-C12 -129°; N11-C12-C13-C14 133°; hydrogen bond N1-H···N24 2.15 Å", "energy_above_the_lowest_kj_per_mol": 2.7}
{"conformer": "3", "shape": "H25-N1-S2-O3 -174°; N1-S2-C5-N6 -109°; N8-C9-C10-N11 141°; C9-C10-N11-C12 179°; N11-C12-C13-C14 -150°; hydrogen bond N1-H···N11 2.05 Å", "energy_above_the_lowest_kj_per_mol": 7.2}

NC[C@@H]1[C@@H]2[C@H](c3cccs3)[C@H]12

{"conformer": "1", "shape": "H12-N1-C2-C3 -177°; N1-C2-C3-C4 -70°; C4-C5-C6-C7 45°", "energy_above_the_lowest_kj_per_mol": 0.0}
{"conformer": "2", "shape": "H12-N1-C2-C3 55°; N1-C2-C3-C4 146°; C4-C5-C6-C7 59°", "energy_above_the_lowest_kj_per_mol": 1.2}
{"conformer": "3", "shape": "H12-N1-C2-C3 61°; N1-C2-C3-C4 -66°; C4-C5-C6-C7 45°", "energy_above_the_lowest_kj_per_mol": 1.8}
{"conformer": "4", "shape": "H12-N1-C2-C3 178°; N1-C2-C3-C4 148°; C4-C5-C6-C7 -116°", "energy_above_the_lowest_kj_per_mol": 6.5}
{"conformer": "5", "shape": "H12-N1-C2-C3 -176°; N1-C2-C3-C4 160°; C4-C5-C6-C7 53°", "energy_above_the_lowest_kj_per_mol": 7.9}